Conformers of COc1ccc([C@@H](CN)CS(C)(=O)=O)cc1 (calculated, isolated molecules, atoms numbered as in the SMILES, hydrogens last, from a machine-learned potential, ±0.4 kJ/mol):

conformer: shape | ΔE (kJ/mol)
1: C1-O2-C3-C4 -1°; C5-C6-C7-C8 121°; C6-C7-C8-N9 -174°; C7-C8-N9-H25 70°; C6-C7-C10-S11 68° | 0.0
2: C1-O2-C3-C4 -1°; C5-C6-C7-C8 -75°; C6-C7-C8-N9 65°; C7-C8-N9-H25 165°; C6-C7-C10-S11 72° | 2.4
3: C1-O2-C3-C4 1°; C5-C6-C7-C8 124°; C6-C7-C8-N9 78°; C7-C8-N9-H25 -153°; C6-C7-C10-S11 172°; hydrogen bond N9-H···O13 2.26 Å | 2.5
4: C1-O2-C3-C4 -180°; C5-C6-C7-C8 -58°; C6-C7-C8-N9 79°; C7-C8-N9-H25 -153°; C6-C7-C10-S11 174°; hydrogen bond N9-H···O14 2.28 Å | 7.1
5: C1-O2-C3-C4 -180°; C5-C6-C7-C8 122°; C6-C7-C8-N9 -60°; C7-C8-N9-H25 -68°; C6-C7-C10-S11 68° | 8.0